Deprotonation enthalpies (computed, isolated molecules, 298.15 K, machine-learned potential, ±0.6 kcal/mol)

**NC(=O)C1CC(C(F)(F)F)CCC1=O**

| ion formed | atom | deprotonation enthalpy (kcal/mol) |
| --- | --- | --- |
| NC(=O)[C-]1CC(C(F)(F)F)CCC1=O | C | 333.5 |
| NC(=O)C1CC(C(F)(F)F)C[CH-]C1=O | C | 344.5 |
| [NH-]C(=O)C1CC(C(F)(F)F)CCC1=O | N | 346.1 |

**COCC(=O)N(C)CC(C)=O**

| ion formed | atom | deprotonation enthalpy (kcal/mol) |
| --- | --- | --- |
| COCC(=O)N(C)[CH-]C(C)=O | C | 353.4 |
| [CH2-]C(=O)CN(C)C(=O)COC | C | 357.5 |
| CO[CH-]C(=O)N(C)CC(C)=O | C | 367.1 |